**Proton affinities, computed (isolated molecules, 298.15 K, from a machine-learned potential, ±1.9 kJ/mol)**

NNc1nnns1:

ion formed: atom; proton affinity (kJ/mol)
- NNc1[nH+]nns1: N; 886
- NNc1n[nH+]ns1: N; 882
- NNc1nn[nH+]s1: N; 867
- [NH3+]Nc1nnns1: N; 816
- N[NH2+]c1nnns1: N; 763

NNc1nnon1:

- NNc1nno[nH+]1: N; 808
- [NH3+]Nc1nnon1: N; 792
- NNc1non[nH+]1: N; 792
- N[NH2+]c1nnon1: N; 759
- NNc1n[nH+]on1: N; 734

NNc1noc(O)n1:

- NNc1nc(O)o[nH+]1: N; 891
- NNc1noc(O)[nH+]1: N; 870
- [NH3+]Nc1noc(O)n1: N; 840
- N[NH2+]c1noc(O)n1: N; 812
- NNc1noc([OH2+])n1: O; 626

NNc1nonc1N:

- NNc1no[nH+]c1N: N; 873
- NNc1[nH+]onc1N: N; 871
- NNc1nonc1[NH3+]: N; 838
- Nc1nonc1N[NH3+]: N; 836
- N[NH2+]c1nonc1N: N; 807

NNc1onnc1O:

- NNc1o[nH+]nc1O: N; 872
- NNc1on[nH+]c1O: N; 860
- [NH3+]Nc1onnc1O: N; 820
- N[NH2+]c1onnc1O: N; 802

NS(=O)(=O)C1CCC1O:

- NS(=O)(=[OH+])C1CCC1O: O; 823

NS(=O)(=O)C1CCCC1:

- NS(=O)(=[OH+])C1CCCC1: O; 815

NS(=O)(=O)C1CCCN1:

- NS(=O)(=O)C1CCC[NH2+]1: N; 915

NS(=O)(=O)C1CCCO1:

- NS(=O)(=[OH+])C1CCCO1: O; 818
- NS(=O)(=O)C1CCC[OH+]1: O; 812

NS(=O)(=O)C1CCCS1:

- NS(=O)(=O)C1CCC[SH+]1: S; 825
- NS(=O)(=[OH+])C1CCCS1: O; 817

NS(=O)(=O)C1CCN1:

- NS(=O)(=O)C1CC[NH2+]1: N; 909
- NS(=O)(=[OH+])C1CCN1: O; 814